## Computed enthalpies of isomers (gas phase, 298.15 K)

### C5H7NO5 (±0.9 kJ/mol)

| isomer | ΔH relative to the lowest isomer listed (kJ/mol) |
| --- | --- |
| COC(=O)C/C(=N/O)C(=O)O | 12 |
| COC(=O)C/C(=N\O)C(=O)O | 0 |

### C11H18 (±2 kJ/mol)

| isomer | ΔH relative to the lowest isomer listed (kJ/mol) |
| --- | --- |
| CC[C@H]1C[C@@H]1/C=C/C1CCC1 | 31 |
| C=CC/C(=C/C(C)C)C1CC1 | 13 |
| C=C[C@H]1C[C@H]2C[C@]21C(C)(C)C | 21 |
| C=C/C(=C\C(C)(C)C)C1CC1 | 4 |
| C=CCC1=C[C@H](C(C)(C)C)C1 | 0 |

### C17H27N3O3S (±1.4 kJ/mol)

| isomer | ΔH relative to the lowest isomer listed (kJ/mol) |
| --- | --- |
| Cc1ncccc1CCC[C@H]1N[C@H]2OCCC[C@@H]2C[C@H]1S(N)(=O)=O | 11 |
| Cc1ncccc1CCC[C@H]1N[C@H]2OCCC[C@H]2C[C@H]1S(N)(=O)=O | 13 |
| Cc1ncccc1CCC[C@H]1N[C@H]2OCCC[C@H]2C[C@@H]1S(N)(=O)=O | 2 |
| Cc1ncccc1CCC[C@H]1N[C@H]2OCCC[C@@H]2C[C@@H]1S(N)(=O)=O | 0 |

### C3H7Br (±0.9 kJ/mol)

| isomer | ΔH relative to the lowest isomer listed (kJ/mol) |
| --- | --- |
| CCCBr | 11 |
| CC(C)Br | 0 |

### C10H12O (±0.9 kJ/mol)

| isomer | ΔH relative to the lowest isomer listed (kJ/mol) |
| --- | --- |
| C#CC[C@H]1CC[C@H](C=C)C1=O | 0 |
| C#CC[C@H]1CC[C@@H](C=C)C1=O | 3 |

### C4H5ClN2O (±1.5 kJ/mol)

| isomer | ΔH relative to the lowest isomer listed (kJ/mol) |
| --- | --- |
| NCc1coc(Cl)n1 | 47 |
| OCc1nc(Cl)c[nH]1 | 0 |
| NCc1nc(Cl)co1 | 38 |

### C9H15Cl (±0.8 kJ/mol)

| isomer | ΔH relative to the lowest isomer listed (kJ/mol) |
| --- | --- |
| Cl[C@H]1CC[C@@H](C2CCC2)C1 | 0 |
| Cl[C@H]1CC[C@H](C2CCC2)C1 | 0 |

### C9H9NOS (±0.9 kJ/mol)

| isomer | ΔH relative to the lowest isomer listed (kJ/mol) |
| --- | --- |
| CC(=O)/C=C/C=N\c1cccs1 | 20 |
| CC(=O)/C=C\C=N/c1cccs1 | 29 |
| CC(=O)/C=C\C=N\c1cccs1 | 12 |
| CC(=O)/C=C/C=N/c1cccs1 | 0 |